# Electron affinities of radicals, computed (isolated molecules, 298.15 K, ±0.02 eV)

radical: anion; electron affinity (eV)
COc1cccc(C(=O)[N]CO)c1: COc1cccc(C(=O)[N-]CO)c1; 3.243
COc1cccc(C(=O)NC[O])c1: COc1cccc(C(=O)NC[O-])c1; 2.821
[CH2]S(=O)(=O)c1c[nH]c2cc(Br)ccc12: [CH2-]S(=O)(=O)c1c[nH]c2cc(Br)ccc12; 2.377
CS(=O)(=O)C1=C[N]c2cc(Br)ccc21: CS(=O)(=O)c1c[n-]c2cc(Br)ccc12; 3.646
[O]Cc1cc(O)cc2c1CCC2: [O-]Cc1cc(O)cc2c1CCC2; 2.239
[O]c1cc(CO)c2c(c1)CCC2: [O-]c1cc(CO)c2c(c1)CCC2; 2.274
[CH2]S(=O)CC(=O)Cc1ccc(C#N)cc1: [CH2-]S(=O)CC(=O)Cc1ccc(C#N)cc1; 2.435
CS(=O)[CH]C(=O)Cc1ccc(C#N)cc1: CS(=O)[CH-]C(=O)Cc1ccc(C#N)cc1; 3.126
CS(=O)CC(=O)[CH]c1ccc(C#N)cc1: CS(=O)CC(=O)[CH-]c1ccc(C#N)cc1; 2.973
CCC[N]C(=O)C(N)Cc1ccccc1: CCC[N-]C(=O)C(N)Cc1ccccc1; 2.987
CCCNC(=O)[C](N)Cc1ccccc1: CCCNC(=O)[C-](N)Cc1ccccc1; 1.081
CCCNC(=O)C([NH])Cc1ccccc1: CCCNC(=O)C([NH-])Cc1ccccc1; 1.665
[C]#CCC(C)COC(C)=O: [C-]#CCC(C)COC(C)=O; 3.071
C#CCC(C)COC([CH2])=O: C#CCC(C)COC([CH2-])=O; 1.939
CC(C)(C)C1CCC[C](C#N)C1: CC(C)(C)C1CCC[C-](C#N)C1; 1.281
[NH]C(=O)c1coc(Cc2ccccc2)n1: [NH-]C(=O)c1coc(Cc2ccccc2)n1; 3.034
[O]B(O)CCC(S)Br: [O-]B(O)CCC(S)Br; 3.510
[NH]NC(=S)NC(F)(F)F: [NH-]NC(=S)NC(F)(F)F; 1.958
N[N]C(=S)NC(F)(F)F: N[N-]C(=S)NC(F)(F)F; 2.680
NNC(=S)[N]C(F)(F)F: NNC(=S)[N-]C(F)(F)F; 3.564